## Calculated reaction enthalpies from bond strengths (gas phase, 298.15 K, bond dissociation enthalpies in kcal/mol, ±0.5 kcal/mol)

CCc1cocc1F + ClCl → CCc1coc(Cl)c1F + Cl: ΔH -25.5 kcal/mol
  broken: C-H in CCc1cocc1F 121.5, Cl-Cl in ClCl 57.8
  formed: C-Cl in CCc1coc(Cl)c1F 101.8, H-Cl in Cl 103.0